## Enthalpies of isomers (calculated, isolated molecules, 298.15 K, ±0.01 eV)

### C12H14O4

{"isomer": "O=C1OC[C@@H](Oc2ccccc2)[C@@H]1CCO", "delta_h_relative_to_the_lowest_isomer_listed_ev": 0.000}
{"isomer": "O=C1OC[C@@H](Oc2ccccc2)[C@H]1CCO", "delta_h_relative_to_the_lowest_isomer_listed_ev": 0.007}

### C7H9F

{"isomer": "C/C=C/C=C/C=C\\F", "delta_h_relative_to_the_lowest_isomer_listed_ev": 0.000}
{"isomer": "C/C=C/C=C/C=C/F", "delta_h_relative_to_the_lowest_isomer_listed_ev": 0.022}
{"isomer": "C/C=C/C=C\\C=C/F", "delta_h_relative_to_the_lowest_isomer_listed_ev": 0.057}
{"isomer": "C/C=C/C=C\\C=C\\F", "delta_h_relative_to_the_lowest_isomer_listed_ev": 0.074}